Computed bonds broken and formed (isolated molecules, 298.15 K, bond dissociation enthalpies in kJ/mol, from a machine-learned potential, ±3 kJ/mol)

COC(O)(C[N+](=O)[O-])c1ccc(C(F)(F)F)cc1 + Cl -> COC(O)(Cl)C[N+](=O)[O-] + FC(F)(F)c1ccccc1
Broken: C-C in COC(O)(C[N+](=O)[O-])c1ccc(C(F)(F)F)cc1 421.1, Cl-H in Cl 431.1
Formed: C-Cl in COC(O)(Cl)C[N+](=O)[O-] 346.4, C-H in FC(F)(F)c1ccccc1 473.1
ΔH = 852.2 - 819.5 = 32.7 kJ/mol